Conformers (calculated, isolated molecules, atoms numbered as in the SMILES, hydrogens last, ±0.1 kcal/mol)

C=CO[C@@H](C=C)C(F)(F)F

conformer: shape | energy above the lowest (kcal/mol)
1: C1-C2-O3-C4 -8°; C2-O3-C4-C5 86°; O3-C4-C5-C6 2°; O3-C4-C7-F8 61° | 0.00
2: C1-C2-O3-C4 -172°; C2-O3-C4-C5 82°; O3-C4-C5-C6 3°; O3-C4-C7-F8 -60° | 1.08
3: C1-C2-O3-C4 10°; C2-O3-C4-C5 141°; O3-C4-C5-C6 -4°; O3-C4-C7-F8 60° | 1.15
4: C1-C2-O3-C4 173°; C2-O3-C4-C5 71°; O3-C4-C5-C6 -125°; O3-C4-C7-F8 58° | 1.33
5: C1-C2-O3-C4 171°; C2-O3-C4-C5 150°; O3-C4-C5-C6 -129°; O3-C4-C7-F8 -62° | 1.52

C=CO[C@@H](C=C)C1CC1

1: C1-C2-O3-C4 -7°; C2-O3-C4-C5 82°; O3-C4-C5-C6 5°; O3-C4-C7-C8 82° | 0.00
2: C1-C2-O3-C4 -1°; C2-O3-C4-C5 79°; O3-C4-C5-C6 136°; O3-C4-C7-C8 149° | 0.62
3: C1-C2-O3-C4 -7°; C2-O3-C4-C5 80°; O3-C4-C5-C6 12°; O3-C4-C7-C8 -151° | 0.75
4: C1-C2-O3-C4 10°; C2-O3-C4-C5 144°; O3-C4-C5-C6 -126°; O3-C4-C7-C8 -43° | 1.26
5: C1-C2-O3-C4 10°; C2-O3-C4-C5 142°; O3-C4-C5-C6 127°; O3-C4-C7-C8 -46° | 1.73

C=CO[C@@H](C=C)CC

1: C1-C2-O3-C4 -1°; C2-O3-C4-C5 78°; O3-C4-C5-C6 -133°; O3-C4-C7-C8 63° | 0.00
2: C1-C2-O3-C4 -7°; C2-O3-C4-C5 81°; O3-C4-C5-C6 5°; O3-C4-C7-C8 -60° | 0.43
3: C1-C2-O3-C4 1°; C2-O3-C4-C5 158°; O3-C4-C5-C6 -129°; O3-C4-C7-C8 170° | 0.71
4: C1-C2-O3-C4 -6°; C2-O3-C4-C5 80°; O3-C4-C5-C6 10°; O3-C4-C7-C8 176° | 0.75
5: C1-C2-O3-C4 0°; C2-O3-C4-C5 157°; O3-C4-C5-C6 0°; O3-C4-C7-C8 -57° | 0.89

C=CO[C@@H](C=C)CCl

1: C1-C2-O3-C4 -7°; C2-O3-C4-C5 83°; O3-C4-C5-C6 7°; O3-C4-C7-Cl8 69° | 0.00
2: C1-C2-O3-C4 -7°; C2-O3-C4-C5 83°; O3-C4-C5-C6 4°; O3-C4-C7-Cl8 173° | 0.06
3: C1-C2-O3-C4 1°; C2-O3-C4-C5 159°; O3-C4-C5-C6 -130°; O3-C4-C7-Cl8 167° | 0.31
4: C1-C2-O3-C4 0°; C2-O3-C4-C5 76°; O3-C4-C5-C6 -135°; O3-C4-C7-Cl8 -66° | 0.82
5: C1-C2-O3-C4 1°; C2-O3-C4-C5 156°; O3-C4-C5-C6 130°; O3-C4-C7-Cl8 160° | 0.94

C=CO[C@@H](C=C)CF

1: C1-C2-O3-C4 -7°; C2-O3-C4-C5 82°; O3-C4-C5-C6 8°; O3-C4-C7-F8 70° | 0.00
2: C1-C2-O3-C4 0°; C2-O3-C4-C5 76°; O3-C4-C5-C6 -135°; O3-C4-C7-F8 -69° | 0.87
3: C1-C2-O3-C4 -172°; C2-O3-C4-C5 79°; O3-C4-C5-C6 8°; O3-C4-C7-F8 70° | 0.89
4: C1-C2-O3-C4 1°; C2-O3-C4-C5 154°; O3-C4-C5-C6 132°; O3-C4-C7-F8 166° | 1.73
5: C1-C2-O3-C4 0°; C2-O3-C4-C5 157°; O3-C4-C5-C6 -3°; O3-C4-C7-F8 -67° | 1.87

C=CO[C@@H](C=C)COC

1: C1-C2-O3-C4 -7°; C2-O3-C4-C5 83°; O3-C4-C5-C6 3°; O3-C4-C7-O8 176°; C4-C7-O8-C9 179° | 0.00
2: C1-C2-O3-C4 2°; C2-O3-C4-C5 156°; O3-C4-C5-C6 -3°; O3-C4-C7-O8 170°; C4-C7-O8-C9 177° | 0.29
3: C1-C2-O3-C4 -6°; C2-O3-C4-C5 82°; O3-C4-C5-C6 10°; O3-C4-C7-O8 79°; C4-C7-O8-C9 -74° | 0.71
4: C1-C2-O3-C4 1°; C2-O3-C4-C5 157°; O3-C4-C5-C6 -133°; O3-C4-C7-O8 166°; C4-C7-O8-C9 178° | 0.96
5: C1-C2-O3-C4 162°; C2-O3-C4-C5 158°; O3-C4-C5-C6 -4°; O3-C4-C7-O8 174°; C4-C7-O8-C9 178° | 1.22